**Electron affinities of radicals, calculated (isolated molecules, 298.15 K, ±0.5 kcal/mol)**

radical: anion; electron affinity (kcal/mol)
- C=CCS[CH]C(=O)OC: C=CCS[CH-]C(=O)OC; 41.7
- C=CCS[CH]C(N)=O: C=CCS[CH-]C(N)=O; 43.9
- C=CCSCC([NH])=O: C=CCSCC([NH-])=O; 71.3